Bonds broken and formed (calculated, gas phase, 298.15 K, bond dissociation enthalpies in kcal/mol, ±0.5 kcal/mol)

CC(=O)NCOC(=N)CCC#N + methane, C → CC(=N)CCC#N + CC(=O)NCO
Broken: C-O in CC(=O)NCOC(=N)CCC#N 100.5, C-H in methane, C 104.7
Formed: C-C in CC(=N)CCC#N 90.1, O-H in CC(=O)NCO 107.7
ΔH = 205.2 - 197.8 = 7.4 kcal/mol

CC(C)(N)CBr + hydrogen chloride, Cl → CC(C)(N)Cl + bromomethane, CBr
Broken: C-C in CC(C)(N)CBr 83.3, Cl-H in hydrogen chloride, Cl 103.0
Formed: C-Cl in CC(C)(N)Cl 83.4, C-H in bromomethane, CBr 100.6
ΔH = 186.3 - 184.0 = 2.3 kcal/mol

CCOc1nnc(CN)s1 + methane, C → methylamine, CN + CCOc1nnc(C)s1
Broken: N-C in CCOc1nnc(CN)s1 74.0, C-H in methane, C 104.7
Formed: N-C in methylamine, CN 84.2, C-H in CCOc1nnc(C)s1 90.3
ΔH = 178.7 - 174.5 = 4.2 kcal/mol

CC(C)C(Br)CC(=O)O + hydrogen, [H][H] → hydrogen bromide, Br + CC(C)CCC(=O)O
Broken: Br-C in CC(C)C(Br)CC(=O)O 70.9, H-H in hydrogen, [H][H] 104.1
Formed: Br-H in hydrogen bromide, Br 87.2, C-H in CC(C)CCC(=O)O 99.6
ΔH = 175.0 - 186.8 = -11.8 kcal/mol